Calculated positions (Å), relaxed positions (Å), forces (meV/Å, ±9) and work on the way back, half of force times distance (meV), distorted molecules. Atoms in the order of the SMILES, hydrogens last

CC#C/C=C\[C@H]1C[C@H]1Cl

{"atoms": ["C", "C", "C", "C", "C", "C", "C", "C", "Cl", "H", "H", "H", "H", "H", "H", "H", "H", "H"],
 "positions": [[-2.857, 1.424, 1.798], [-1.622, 0.702, 1.753], [-0.72, -0.079, 1.618], [0.355, -0.721, 1.56], [1.135, -0.859, 0.341], [0.726, -0.223, -0.901], [1.907, 0.5, -1.629], [1.172, -0.802, -2.283], [1.914, -2.517, -2.423], [-3.735, 0.759, 2.012], [-2.825, 2.235, 2.656], [-3.017, 1.906, 1.0], [0.511, -1.194, 2.136], [2.051, -1.651, 0.497], [-0.111, 0.257, -0.832], [2.677, 0.111, -1.34], [1.979, 1.379, -2.525], [0.507, -0.434, -3.127]],
 "relaxed_positions": [[-2.988, 1.436, 1.811], [-1.785, 0.623, 1.662], [-0.789, -0.05, 1.541], [0.384, -0.854, 1.429], [1.132, -0.948, 0.318], [0.844, -0.231, -0.93], [2.0, 0.307, -1.756], [1.193, -0.832, -2.267], [1.921, -2.425, -2.361], [-3.846, 0.812, 2.054], [-2.863, 2.166, 2.608], [-3.207, 1.973, 0.889], [0.674, -1.418, 2.305], [2.003, -1.589, 0.333], [-0.063, 0.356, -0.92], [2.991, 0.075, -1.396], [1.889, 1.268, -2.237], [0.509, -0.668, -3.082]],
 "forces": [[-87.0, -1771.0, 7825.0], [-1089.0, 79.0, -38.0], [-6491.0, 4992.0, 333.0], [2407.0, 13011.0, -26815.0], [273.0, -2279.0, 4307.0], [5989.0, -2081.0, -2074.0], [-8506.0, 2508.0, -7077.0], [-700.0, 1610.0, 954.0], [-868.0, 2331.0, 125.0], [839.0, 517.0, -118.0], [-119.0, -1608.0, -1478.0], [-1266.0, 3571.0, -6154.0], [7371.0, -19043.0, 23342.0], [-2273.0, 2296.0, -1024.0], [-4994.0, 2514.0, 110.0], [9123.0, -3020.0, 3487.0], [-543.0, -2241.0, 3291.0], [935.0, -1389.0, 1004.0]],
 "work": [[46.0], [87.0], [284.0], [926.0], [51.0], [392.0], [-188.0], [-24.0], [108.0], [-35.0], [93.0], [581.0], [4706.0], [210.0], [0.0], [1389.0], [623.0], [186.0]]}

Sum of the work: 9435 meV. Energy above the relaxed shape: 8035 meV

O=CC[C@H](Cc1ccc(Cl)cc1)C1CC1

{"atoms": ["O", "C", "C", "C", "C", "C", "C", "C", "C", "Cl", "C", "C", "C", "C", "C", "H", "H", "H", "H", "H", "H", "H", "H", "H", "H", "H", "H", "H", "H", "H"],
 "positions": [[-0.174, -2.078, -2.903], [-0.675, -0.901, -2.915], [-0.186, 0.211, -2.001], [0.908, -0.201, -1.044], [0.522, -1.316, 0.03], [-0.669, -0.774, 0.905], [-0.564, -0.018, 1.968], [-1.514, 0.516, 2.715], [-2.841, 0.166, 2.459], [-4.184, 0.636, 3.335], [-3.042, -0.628, 1.298], [-2.01, -1.163, 0.558], [1.542, 0.942, -0.318], [2.942, 0.899, 0.151], [2.707, 1.666, -1.089], [-1.444, -0.628, -3.465], [0.184, 1.022, -2.556], [-0.938, 0.564, -1.334], [1.729, -0.722, -1.502], [1.305, -1.479, 0.733], [0.242, -2.206, -0.446], [0.541, 0.235, 2.243], [-1.381, 1.04, 3.671], [-4.071, -0.936, 1.05], [-2.205, -1.749, -0.268], [0.807, 1.587, 0.213], [3.489, 0.001, 0.036], [3.196, 1.531, 1.128], [2.987, 1.316, -2.0], [2.717, 2.72, -0.987]],
 "relaxed_positions": [[-0.182, -2.032, -2.926], [-0.643, -0.917, -2.859], [-0.145, 0.164, -1.946], [0.957, -0.249, -0.979], [0.482, -1.277, 0.068], [-0.674, -0.812, 0.909], [-0.472, -0.023, 2.044], [-1.54, 0.435, 2.805], [-2.833, 0.098, 2.428], [-4.172, 0.664, 3.371], [-3.067, -0.694, 1.313], [-1.985, -1.143, 0.564], [1.553, 0.98, -0.337], [2.952, 0.922, 0.2], [2.653, 1.714, -1.048], [-1.487, -0.627, -3.513], [0.209, 0.977, -2.591], [-1.01, 0.575, -1.413], [1.744, -0.74, -1.558], [1.331, -1.505, 0.715], [0.209, -2.196, -0.449], [0.537, 0.231, 2.341], [-1.378, 1.042, 3.684], [-4.078, -0.959, 1.043], [-2.164, -1.775, -0.297], [0.855, 1.596, 0.215], [3.489, -0.009, 0.081], [3.183, 1.468, 1.103], [2.996, 1.304, -1.987], [2.682, 2.79, -0.982]],
 "forces": [[-1898.0, 4047.0, -372.0], [5470.0, -4078.0, 3905.0], [904.0, -2045.0, 960.0], [1264.0, -2100.0, 1803.0], [-2237.0, 3254.0, 939.0], [-1630.0, -4049.0, -4498.0], [6891.0, 1978.0, 1745.0], [-4083.0, 1028.0, 3479.0], [1465.0, -996.0, -2683.0], [-791.0, 556.0, 909.0], [-1506.0, -525.0, 554.0], [1617.0, 2219.0, 1763.0], [-528.0, 1639.0, -1056.0], [686.0, 1543.0, 2733.0], [-2078.0, 998.0, 2760.0], [-3825.0, 723.0, -3218.0], [242.0, 1222.0, -1050.0], [-1307.0, 408.0, -52.0], [352.0, -68.0, -1065.0], [1037.0, -113.0, 113.0], [-388.0, -1226.0, -615.0], [-1977.0, -308.0, -214.0], [558.0, 11.0, -703.0], [529.0, 308.0, 157.0], [-362.0, -1246.0, -1523.0], [885.0, -323.0, -339.0], [379.0, -823.0, 213.0], [-484.0, -1593.0, -2255.0], [735.0, -1229.0, -2337.0], [76.0, 788.0, -50.0]],
 "work": [[105.0], [229.0], [93.0], [140.0], [126.0], [72.0], [378.0], [168.0], [81.0], [19.0], [40.0], [48.0], [38.0], [88.0], [137.0], [160.0], [-6.0], [51.0], [33.0], [14.0], [1.0], [-6.0], [-4.0], [-6.0], [31.0], [19.0], [9.0], [82.0], [-5.0], [26.0]]}

Sum of the work: 2164 meV. Energy above the relaxed shape: 2159 meV

O=C(O)CC[C@H](O)[C@H]1CO1

{"atoms": ["O", "C", "O", "C", "C", "C", "O", "C", "C", "O", "H", "H", "H", "H", "H", "H", "H", "H", "H", "H"],
 "positions": [[-1.766, -2.049, 0.825], [-1.777, -1.106, 1.575], [-2.185, -1.21, 2.857], [-1.378, 0.301, 1.234], [-0.571, 0.568, 0.069], [0.628, -0.179, -0.224], [1.455, 0.529, 0.68], [1.178, -0.091, -1.626], [1.9, 1.091, -2.085], [2.605, -0.106, -1.709], [-2.434, -2.133, 2.988], [-0.689, 0.657, 2.0], [-2.277, 0.913, 1.317], [-0.69, 1.473, -0.42], [-1.404, -0.075, -0.881], [0.587, -1.237, 0.055], [2.362, 0.282, 0.469], [0.683, -0.716, -2.362], [1.934, 1.318, -3.142], [2.032, 1.919, -1.402]],
 "relaxed_positions": [[-1.766, -2.049, 0.825], [-1.777, -1.106, 1.575], [-2.185, -1.21, 2.857], [-1.378, 0.301, 1.234], [-0.764, 0.419, -0.15], [0.628, -0.179, -0.224], [1.455, 0.529, 0.68], [1.178, -0.091, -1.626], [1.9, 1.091, -2.085], [2.605, -0.106, -1.709], [-2.434, -2.133, 2.988], [-0.689, 0.657, 2.0], [-2.277, 0.913, 1.317], [-0.69, 1.473, -0.42], [-1.404, -0.075, -0.881], [0.587, -1.237, 0.055], [2.362, 0.282, 0.469], [0.683, -0.716, -2.362], [1.934, 1.318, -3.142], [2.032, 1.919, -1.402]],
 "forces": [[21.0, 73.0, 46.0], [190.0, -264.0, -387.0], [31.0, 161.0, -65.0], [482.0, 758.0, 2734.0], [-5903.0, -4553.0, -6581.0], [1698.0, 257.0, 1103.0], [1998.0, -284.0, 315.0], [-329.0, 145.0, -213.0], [3.0, 5.0, -25.0], [-74.0, -11.0, 121.0], [-16.0, 0.0, -38.0], [-505.0, -144.0, 1104.0], [130.0, 58.0, -189.0], [460.0, 2134.0, -106.0], [1825.0, 1503.0, 1905.0], [-262.0, 81.0, 1.0], [246.0, 72.0, 202.0], [5.0, 15.0, 49.0], [-3.0, -10.0, 20.0], [5.0, 8.0, 5.0]],
 "work": [[0.0], [0.0], [0.0], [0.0], [1629.0], [0.0], [0.0], [0.0], [0.0], [0.0], [0.0], [0.0], [0.0], [0.0], [0.0], [0.0], [0.0], [0.0], [0.0], [0.0]]}

Sum of the work: 1629 meV. Energy above the relaxed shape: 2038 meV